## Reaction thermochemistry (computed, isolated molecules, 298.15 K, ±0.4 to 1.3 kcal/mol)

reaction: reaction enthalpy (kcal/mol)
CS(=O)(=O)c1ccc(C(N)=O)c(NS(=O)(=O)c2ccsc2NN)c1Cl + Cl = CS(=O)(=O)c1ccc(C(N)=O)c(NS(=O)(=O)c2ccsc2NN)c1 + ClCl: 15.4
CS(=O)(=O)c1ccc(C(=O)O)c(NS(=O)(=O)c2ccsc2NN)c1 + N = CS(=O)(=O)c1ccc(C(N)=O)c(NS(=O)(=O)c2ccsc2NN)c1 + O: -0.9
Cc1ccc(S(C)(=O)=O)cc1NS(=O)(=O)c1ccsc1NN + NC=O = CS(=O)(=O)c1ccc(C(N)=O)c(NS(=O)(=O)c2ccsc2NN)c1 + C: -13.4
CS(=O)(=O)c1ccc(C(N)=O)c(NS(=O)(=O)c2ccsc2NN)c1[N+](=O)[O-] + O = CS(=O)(=O)c1ccc(C(N)=O)c(NS(=O)(=O)c2ccsc2NN)c1 + O[N+](=O)[O-]: 8.5
C#Cc1oc(-c2ccccc2Cl)cc1OC(C)=O + Cl = C#Cc1oc(-c2ccccc2)cc1OC(C)=O + ClCl: 27.2
C#Cc1oc(-c2ccccc2)cc1O + CC(=O)O = C#Cc1oc(-c2ccccc2)cc1OC(C)=O + O: 3.0
C#Cc1oc(-c2ccccc2)c([N+](=O)[O-])c1OC(C)=O + O = C#Cc1oc(-c2ccccc2)cc1OC(C)=O + O[N+](=O)[O-]: 22.6
C=Cc1oc(-c2ccccc2)cc1OC(C)=O = C#Cc1oc(-c2ccccc2)cc1OC(C)=O + [H][H]: 44.6
FC(S)(Cl)CBr + Cl = FC(S)CBr + ClCl: 28.0
NCC(F)S + Br = FC(S)CBr + N: -1.6
FC(S)C(Cl)Br + Cl = FC(S)CBr + ClCl: 24.4
CCBr + FCS = FC(S)CBr + C: -4.4
OCc1cccc(C(F)(F)Cl)c1 + Cl = OCc1cccc(C(F)F)c1 + ClCl: 29.4
O=[N+]([O-])c1c(CO)cccc1C(F)F + O = OCc1cccc(C(F)F)c1 + O[N+](=O)[O-]: 26.4
O=Cc1cccc(C(F)F)c1 + [H][H] = OCc1cccc(C(F)F)c1: -14.5
OCc1cc(Cl)cc(C(F)F)c1 + Cl = OCc1cccc(C(F)F)c1 + ClCl: 28.5
C#C + CC1CCC(S)CC1 = C#CC1CCC(S)CC1 + C: -6.5
C#CC1(Cl)CCC(S)CC1 + Cl = C#CC1CCC(S)CC1 + ClCl: 29.6
C#CC1CCC(S)C(Cl)C1 + Cl = C#CC1CCC(S)CC1 + ClCl: 31.0
C=CC1CCC(S)CC1 = C#CC1CCC(S)CC1 + [H][H]: 40.2
CC(=O)OC(=O)CCC(=NO)C(C)(C)C + O = CC(=O)OC(=O)CCC(=O)C(C)(C)C + NO: 6.2
CC(=O)C(C)(C)C + CCC(=O)OC(C)=O = CC(=O)OC(=O)CCC(=O)C(C)(C)C + C: -5.2
CC(C)(C)C=O + CCCC(=O)OC(C)=O = CC(=O)OC(=O)CCC(=O)C(C)(C)C + C: -10.8
CC(=O)OC(=O)C(Cl)CC(=O)C(C)(C)C + Cl = CC(=O)OC(=O)CCC(=O)C(C)(C)C + ClCl: 25.0